Reaction energies, computed (gas phase, 298.15 K, machine-learned potential, ±0.6 kcal/mol):

reaction: heat of reaction (kcal/mol); Gibbs energy of reaction (kcal/mol)
CC(C)N1CCCC1=O + chlorine, ClCl ⇌ CC(C)N1CC(Cl)CC1=O + hydrogen chloride, Cl: -29.6; -29.1
CC(C)N1CCCC1=O + chlorine, ClCl ⇌ CC(C)N1C(=O)CCC1Cl + hydrogen chloride, Cl: -33.8; -32.8
CC(C)N1CCCC1=O + methane, C ⇌ ethane, CC + CCN1CCCC1=O: 5.0; 3.7
CC1CC(=O)N(C#N)C1 + chlorine, ClCl ⇌ CC1(Cl)CC(=O)N(C#N)C1 + hydrogen chloride, Cl: -30.0; -29.2
CC1CC(=O)N(C#N)C1 + chlorine, ClCl ⇌ CC1CC(=O)N(C#N)C1Cl + hydrogen chloride, Cl: -30.0; -29.3
CC1CC(=O)N(C#N)C1 + water, O ⇌ CC1CC(=O)N(C(N)=O)C1: -37.7; -25.8